# Heats of reaction, computed (gas phase, 298.15 K, ±0.4 to 0.8 kcal/mol)

reaction: heat of reaction (kcal/mol); Gibbs energy of reaction (kcal/mol)
- CC(=O)OC1CC(=O)N(CN)C1 + ClCl = CC(=O)OC1CN(CN)C(=O)C1Cl + Cl: -25.9; -25.1
- CC(=O)OC1CC(=O)N(CN)C1 + C = CC + NCN1CC(OC=O)CC1=O: 10.4; 10.2
- CC(=O)Nc1cnccc1C(C)C + C = CC + CCc1ccncc1NC(C)=O: 4.1; 2.8
- CC(=O)Nc1cnccc1C(C)C + O = CC(=O)O + CC(C)c1ccncc1N: 0.6; -0.6
- Cc1ccccc1 + ClCl = ClCc1ccccc1 + Cl: -27.2; -26.4
- Cc1ccccc1 + ClCl = Cc1ccccc1Cl + Cl: -30.4; -29.3
- CC(O)=NO + C = CC + OC=NO: 9.8; 9.1
- CC(O)=NO + [H][H] = CC(O)NO: -7.8; 0.9
- FC(F)C1COOC1 + ClCl = FC(F)C1COOC1Cl + Cl: -29.3; -28.7
- FC(F)C1COOC1 + ClCl = FC(F)(Cl)C1COOC1 + Cl: -29.0; -28.0
- C#Cc1cccnc1CCO + [H][H] = C=Cc1cccnc1CCO: -39.9; -30.9
- C#Cc1cccnc1CCO + ClCl = C#Cc1cccnc1C(Cl)CO + Cl: -28.0; -27.3
- C=Cc1ccc(OC(C)=O)[nH]1 + Cl = CC(=O)Oc1ccc(CCCl)[nH]1: -11.1; -0.4
- C=Cc1ccc(OC(C)=O)[nH]1 + ClCl = C=Cc1[nH]c(OC(C)=O)cc1Cl + Cl: -27.6; -27.1
- OCc1ccsn1 + O[N+](=O)[O-] = O=[N+]([O-])c1cc(CO)ns1 + O: -22.4; -21.2
- Cc1nc(S(C)(=O)=O)cs1 + ClCl = Cc1nc(S(C)(=O)=O)c(Cl)s1 + Cl: -20.8; -20.2
- Cc1nc(S(C)(=O)=O)cs1 + ClCl = CS(=O)(=O)c1csc(CCl)n1 + Cl: -24.5; -23.4
- COCOC(=O)NCCl + O = COCOC(=O)O + NCCl: 5.1; 3.5
- COCOC(=O)NCCl + ClCl = COC(Cl)OC(=O)NCCl + Cl: -29.3; -28.7
- O=C(F)CC(F)(F)F + C = CC(=O)F + CC(F)(F)F: -6.0; -7.5
- O=C(F)CC(F)(F)F + C = CCC(=O)F + FC(F)F: 2.0; 0.2
- C=CCOC=Cc1cccs1 + C=CC=C = C1=CCC(COC=Cc2cccs2)CC1: -41.3; -26.2
- C=CCOC=Cc1cccs1 + C = C=CC + COC=Cc1cccs1: 3.7; 1.1